**Reaction enthalpies from bond strengths, calculated (isolated molecules, 298.15 K, bond dissociation enthalpies in kJ/mol, ±2 kJ/mol)**

CCc1cc[nH]n1 + water (O) -> OCCc1cc[nH]n1 + hydrogen ([H][H]): ΔH 80 kJ/mol
  broken: C-H in CCc1cc[nH]n1 424, O-H in water (O) 496
  formed: C-O in OCCc1cc[nH]n1 405, H-H in hydrogen ([H][H]) 435

CCc1ccn[nH]1 + methane (C) -> ethane (CC) + Cc1ccn[nH]1: ΔH 9 kJ/mol
  broken: C-C in CCc1ccn[nH]1 323, C-H in methane (C) 438
  formed: C-C in ethane (CC) 377, C-H in Cc1ccn[nH]1 375

CN(C)c1cc(C(C)(C)C)n[nH]1 + chloromethane (CCl) -> methane (C) + CN(C)c1cc(C(C)(C)CCl)n[nH]1: ΔH -22 kJ/mol
  broken: H-C in CN(C)c1cc(C(C)(C)C)n[nH]1 428, C-Cl in chloromethane (CCl) 350
  formed: H-C in methane (C) 438, C-Cl in CN(C)c1cc(C(C)(C)CCl)n[nH]1 362

CN(C)c1cc(C(N)=O)[nH]n1 + hydrogen fluoride (F) -> NC(=O)c1cc(F)n[nH]1 + dimethylamine (CNC): ΔH 62 kJ/mol
  broken: C-N in CN(C)c1cc(C(N)=O)[nH]n1 427, F-H in hydrogen fluoride (F) 570
  formed: C-F in NC(=O)c1cc(F)n[nH]1 542, N-H in dimethylamine (CNC) 393